Vibrations, calculated (gas phase, harmonic)

CC(=O)N/C(Cc1ccc(Cl)cc1)=N/O, C10H11ClN2O2:

Vibrational wavenumbers, cm⁻¹: 21, 32, 50, 57, 74, 92, 143, 187, 199, 290, 306, 312, 363, 374, 383, 405, 414, 418, 502, 551, 576, 603, 620, 642, 685, 698, 742, 817, 846, 852, 878, 939, 948, 972, 987, 1017, 1037, 1053, 1062, 1118, 1121, 1194, 1199, 1225, 1256, 1308, 1324, 1337, 1365, 1402, 1411, 1443, 1476, 1477, 1497, 1530, 1534, 1622, 1645, 1711, 1769, 3054, 3104, 3128, 3163, 3174, 3178, 3196, 3210, 3213, 3620, 3848
Zero-point energy: 526 kJ/mol
Entropy at 298.15 K (vibrations below 60 cm^-1 counted as 60): 517.6 J/(mol K)
Rotational constants (GHz): 0.786, 0.306, 0.248

OCCCC1CC1, C6H12O:

Vibrational wavenumbers, cm⁻¹: 76, 86, 177, 223, 252, 300, 364, 421, 527, 761, 793, 807, 839, 883, 922, 960, 977, 1041, 1057, 1076, 1085, 1119, 1137, 1146, 1206, 1225, 1240, 1251, 1288, 1329, 1355, 1396, 1431, 1459, 1474, 1480, 1495, 1519, 1528, 3014, 3030, 3036, 3054, 3078, 3087, 3139, 3141, 3146, 3225, 3238, 3860
Zero-point energy: 453 kJ/mol
Entropy at 298.15 K (vibrations below 60 cm^-1 counted as 60): 365.6 J/(mol K)
Rotational constants (GHz): 4.596, 1.661, 1.426

Nc1ccc([C@H](C=O)Cc2ccc(F)cc2)cc1, C15H14FNO:

Vibrational wavenumbers, cm⁻¹: 19, 37, 38, 60, 70, 96, 152, 173, 205, 232, 287, 301, 335, 367, 397, 415, 420, 424, 434, 481, 514, 534, 557, 617, 645, 646, 674, 712, 734, 746, 801, 829, 831, 836, 844, 851, 869, 890, 949, 952, 972, 974, 978, 1023, 1034, 1035, 1085, 1097, 1116, 1146, 1177, 1184, 1202, 1221, 1234, 1263, 1274, 1308, 1310, 1320, 1339, 1350, 1363, 1370, 1413, 1448, 1473, 1488, 1553, 1558, 1632, 1643, 1657, 1660, 1675, 1772, 2931, 3020, 3058, 3107, 3162, 3169, 3174, 3181, 3182, 3185, 3214, 3214, 3570, 3674
Zero-point energy: 671 kJ/mol
Entropy at 298.15 K (vibrations below 60 cm^-1 counted as 60): 535.2 J/(mol K)
Rotational constants (GHz): 0.512, 0.305, 0.210